Calculated isomers of C14H19FN2O (gas phase, 298.15 K, ±1.2 kJ/mol)

{"isomer": "CC(C)(C)c1cccc(/N=C(/F)[C@H]2CNCO2)c1", "delta_h_relative_to_the_lowest_isomer_listed_kj_per_mol": 0.0}
{"isomer": "CC(C)(C)c1cccc(/N=C(\\F)[C@H]2CNCO2)c1", "delta_h_relative_to_the_lowest_isomer_listed_kj_per_mol": 0.5}